**Computed conformers (isolated molecules, atoms numbered as in the SMILES, hydrogens last, machine-learned potential, ±0.004 eV)**

CC[C@@H]1C[C@@H](C2CC2)CC[C@@H]1C(F)(F)F

{"conformer": "1", "shape": "C1-C2-C3-C4 -53°; C4-C5-C6-C7 -154°; C10-C11-C12-F13 67°; C2 on C3 axial; C6 on C5 equatorial; C12 on C11 equatorial", "delta_e_ev": 0.000}
{"conformer": "2", "shape": "C1-C2-C3-C4 -138°; C4-C5-C6-C7 -155°; C10-C11-C12-F13 63°; C2 on C3 axial; C6 on C5 equatorial; C12 on C11 equatorial", "delta_e_ev": 0.060}
{"conformer": "3", "shape": "C1-C2-C3-C4 -54°; C4-C5-C6-C7 149°; C10-C11-C12-F13 68°; C2 on C3 axial; C6 on C5 equatorial; C12 on C11 equatorial", "delta_e_ev": 0.081}
{"conformer": "4", "shape": "C1-C2-C3-C4 -172°; C4-C5-C6-C7 -152°; C10-C11-C12-F13 167°; C2 on C3 equatorial; C6 on C5 axial; C12 on C11 axial", "delta_e_ev": 0.115}
{"conformer": "5", "shape": "C1-C2-C3-C4 -68°; C4-C5-C6-C7 -152°; C10-C11-C12-F13 -73°; C2 on C3 equatorial; C6 on C5 axial; C12 on C11 axial", "delta_e_ev": 0.124}

CC[C@@H]1C[C@@H](C2CC2)CC[C@H]1C(F)(F)F

{"conformer": "1", "shape": "C1-C2-C3-C4 66°; C4-C5-C6-C7 -83°; C10-C11-C12-F13 72°; C2 on C3 equatorial; C6 on C5 axial; C12 on C11 equatorial", "delta_e_ev": 0.000}
{"conformer": "2", "shape": "C1-C2-C3-C4 -55°; C4-C5-C6-C7 -83°; C10-C11-C12-F13 76°; C2 on C3 equatorial; C6 on C5 axial; C12 on C11 equatorial", "delta_e_ev": 0.007}
{"conformer": "3", "shape": "C1-C2-C3-C4 -136°; C4-C5-C6-C7 -83°; C10-C11-C12-F13 -50°; C2 on C3 equatorial; C6 on C5 axial; C12 on C11 equatorial", "delta_e_ev": 0.063}
{"conformer": "4", "shape": "C1-C2-C3-C4 -58°; C4-C5-C6-C7 45°; C10-C11-C12-F13 -176°; C2 on C3 axial; C6 on C5 equatorial; C12 on C11 axial", "delta_e_ev": 0.075}
{"conformer": "5", "shape": "C1-C2-C3-C4 -169°; C4-C5-C6-C7 150°; C10-C11-C12-F13 -174°; C2 on C3 axial; C6 on C5 equatorial; C12 on C11 axial", "delta_e_ev": 0.076}